## Electron affinities of radicals (calculated, gas phase, 298.15 K, ±0.6 kcal/mol)

radical: anion, electron affinity (kcal/mol)
[CH2]S(=O)(=O)C(O)CC(CO)ON=Cc1nnn[nH]1: [CH2-]S(=O)(=O)C(O)CC(CO)ON=Cc1nnn[nH]1, 73.3
CS(=O)(=O)[C](O)CC(CO)ON=Cc1nnn[nH]1: CS(=O)(=O)[C-](O)CC(CO)ON=Cc1nnn[nH]1, 56.5
CS(=O)(=O)C(O)CC(CO)ON=CC1=NN=N[N]1: CS(=O)(=O)C(O)CC(CO)ON=Cc1nnn[n-]1, 102.0
C=CCN(C)C(=O)[CH]OC: C=CCN(C)C(=O)[CH-]OC, 30.9
[CH2]S(=O)c1ccc(F)s1: [CH2-]S(=O)c1ccc(F)s1, 52.8
[NH]Cc1c[nH]c2cc(C3CC3)ccc12: [NH-]Cc1c[nH]c2cc(C3CC3)ccc12, 19.7
NCC1=C[N]c2cc(C3CC3)ccc21: NCc1c[n-]c2cc(C3CC3)ccc12, 56.4
CO[CH]C(=O)CC1CO1: CO[CH-]C(=O)CC1CO1, 39.1
COCC(=O)[CH]C1CO1: COCC(=O)[CH-]C1CO1, 49.9
N#C[CH]c1cccc2ccccc12: N#C[CH-]c1cccc2ccccc12, 48.6
O=C([CH]C1CO1)SCO: O=C([CH-]C1CO1)SCO, 61.0